**Computed tautomeric equilibria (gas phase, 298.15 K, machine-learned potential, ±0.7 kcal/mol)**

tautomer A                      tautomer B                      ΔH (A to B) (kcal/mol)  ΔG (A to B) (kcal/mol)
COc1ccc(C2C=CC(=C(O)O)C=C2)cc1  COc1ccc(C2C=CC(C(=O)O)C=C2)cc1  -15.4                   -14.9